Proton affinities (calculated, isolated molecules, 298.15 K, ±0.6 kcal/mol)

O=C(OCO)c1cccc(Cc2ccccc2)c1:

ion formed: atom; proton affinity (kcal/mol)
- OCOC(=[OH+])c1cccc(Cc2ccccc2)c1: O; 205.8

CC(=O)NC1CSCS1:

- CC(=[OH+])NC1CSCS1: O; 214.0
- CC(=O)NC1C[SH+]CS1: S; 196.9